**Enthalpies of isomers, calculated (gas phase, 298.15 K)**

C9H17N (±0.02 eV)

isomer: relative enthalpy (eV)
N[C@H](CC1CC1)C1CCC1: 1.441
CC(C)(C)/C=C(\N)C1CC1: 0.935
CN(C)[C@H]1C=C1C(C)(C)C: 2.407
CC/C=C/[C@H]1C[C@H]1N(C)C: 1.598
C=CCC[C@H](C=C)N(C)C: 1.574
C1CC[C@H]2CC[C@@H]2CNC1: 0.854
C=C[C@H]1CCN(C(C)C)C1: 0.671
C=C(C)[C@H](CN)CC1CC1: 1.210
CC(C)C/N=C/CC1CC1: 1.107
CC/C=C/N(C)CC1CC1: 1.554
C1C[C@H]2CCNCC[C@@H]2C1: 0.000
C#CCCCCCN(C)C: 2.037

C14H19NO (±0.011 eV)

C=C[C@H](C[C@@H](C=C)c1ccc(N)cc1)OC: 0.000
C=C[C@@H](C[C@@H](C=C)OC)c1ccc(N)cc1: 0.023

C7H7NO4S (±0.02 eV)

COc1csc(C(=O)OCC=O)n1: 0.905
CS(=O)(=O)c1ccnc(C(=O)O)c1: 0.000

C12H13NO2 (±0.011 eV)

CC(=O)N/C=C\C(=O)Cc1ccccc1: 0.000
CC(=O)N/C=C/C(=O)Cc1ccccc1: 0.237

C15H23FO4 (±0.013 eV)

COC(=O)[C@]1(CC(=O)C2CCCC2)OCCC[C@]1(C)F: 0.062
COC(=O)[C@]1(CC(=O)C2CCCC2)OCCC[C@@]1(C)F: 0.000

C9H13ClO2 (±0.01 eV)

C=C[C@H](OC/C=C/CCl)C(C)=O: 0.000
C=C[C@H](OC/C=C\CCl)C(C)=O: 0.082

C8H6O4 (±0.02 eV)

C#Cc1oc(OC)cc1C(=O)O: 3.311
O=C(O)c1ccccc1C(=O)O: 0.000

C13H18N4S2 (±0.013 eV)

C(=N/[C@]12Nc3ncsc3[C@@H]1CCS2)/N1CCCCC1: 0.903
C(=N\[C@]12Nc3ncsc3[C@@H]1CCS2)/N1CCCCC1: 0.563
C(=N\[C@]12Nc3ncsc3[C@H]1CCS2)/N1CCCCC1: 0.000
C(=N/[C@]12Nc3ncsc3[C@H]1CCS2)/N1CCCCC1: 0.302